## Calculated enthalpies of isomers (gas phase, 298.15 K, machine-learned potential, ±1 kJ/mol)

### C13H18N2

| isomer | enthalpy above the lowest of these (kJ/mol) |
| --- | --- |
| C=CC/C=C/N(C)Cc1ccc(N)cc1 | 0.0 |
| C=CC/C=C\N(C)Cc1ccc(N)cc1 | 15.1 |

### C10H19ClN2O

| isomer | enthalpy above the lowest of these (kJ/mol) |
| --- | --- |
| CN1C[C@@H]2[C@@H](CC[C@@H]2N)C[C@@H]1[C@H](O)Cl | 0.0 |
| CN1C[C@@H]2[C@@H](CC[C@@H]2N)C[C@H]1[C@@H](O)Cl | 1.3 |
| CN1C[C@@H]2[C@@H](CC[C@H]2N)C[C@@H]1[C@@H](O)Cl | 4.9 |
| CN1C[C@@H]2[C@@H](CC[C@@H]2N)C[C@@H]1[C@@H](O)Cl | 6.6 |